Bond strengths, computed (gas phase, 298.15 K, machine-learned potential, ±3 kJ/mol)

C1CCC2CCC3CNCCCC23CC1:

bond: radicals formed | bond dissociation enthalpy (kJ/mol)
- C-H: [CH]1NCCCC23CCCCCC2CCC13 + hydrogen atom ([H]) | 375.1
- C-H: [CH]1CCC23CCCCCC2CCC3CN1 + hydrogen atom ([H]) | 381.0
- N-H: C1CCC2CCC3C[N]CCCC23CC1 + hydrogen atom ([H]) | 388.3
- C-H: C1CCC2CC[C]3CNCCCC32CC1 + hydrogen atom ([H]) | 388.5
- C-H: C1CC[C]2CCC3CNCCCC23CC1 + hydrogen atom ([H]) | 392.2
- C-H: [CH]1CCCC2CCC3CNCCCC23C1 + hydrogen atom ([H]) | 397.7
- C-H: [CH]1CCCCC23CCCNCC2CCC13 + hydrogen atom ([H]) | 399.1
- C-H: [CH]1CCCC23CCCNCC2CCC3C1 + hydrogen atom ([H]) | 400.4
- C-H: [CH]1CCNCC2CCC3CCCCCC132 + hydrogen atom ([H]) | 401.5
- C-H: [CH]1CCCCC2CCC3CNCCCC123 + hydrogen atom ([H]) | 402.1
- C-H: [CH]1CC2CCCCCC23CCCNCC13 + hydrogen atom ([H]) | 407.1
- C-H: [CH]1CCC2CCC3CNCCCC23CC1 + hydrogen atom ([H]) | 410.0
- C-H: [CH]1CC2CNCCCC23CCCCCC13 + hydrogen atom ([H]) | 410.9
- C-H: [CH]1CNCC2CCC3CCCCCC32C1 + hydrogen atom ([H]) | 413.0

C1CCC2CCCC3CCNCC23CC1:

- C-H: [CH]1CC2CCCC3CCCCCC23CN1 + hydrogen atom ([H]) | 379.8
- C-H: [CH]1NCCC2CCCC3CCCCCC132 + hydrogen atom ([H]) | 386.5
- N-H: C1CCC2CCCC3CC[N]CC23CC1 + hydrogen atom ([H]) | 392.9
- C-H: C1CC[C]2CCCC3CCNCC23CC1 + hydrogen atom ([H]) | 393.5
- C-H: [CH]1CCCC2CCCC3CCNCC23C1 + hydrogen atom ([H]) | 395.6
- C-H: [CH]1CCCC23CNCCC2CCCC3C1 + hydrogen atom ([H]) | 395.7
- C-H: [CH]1CCCCC2CCCC3CCNCC123 + hydrogen atom ([H]) | 396.1
- C-H: [CH]1CCC2CCCC3CCNCC23CC1 + hydrogen atom ([H]) | 398.6
- C-H: [CH]1CCCCC23CNCCC2CCCC13 + hydrogen atom ([H]) | 399.2
- C-H: C1CCC2CCC[C]3CCNCC32CC1 + hydrogen atom ([H]) | 403.1
- C-H: [CH]1CCC2CCNCC23CCCCCC13 + hydrogen atom ([H]) | 407.1
- C-H: [CH]1CCC2CCCCCC23CNCCC13 + hydrogen atom ([H]) | 410.2
- C-H: [CH]1CC2CCCCCC23CNCCC3C1 + hydrogen atom ([H]) | 411.5
- C-H: [CH]1CNCC23CCCCCC2CCCC13 + hydrogen atom ([H]) | 413.2

C1CCC2CCCCC3CCNCC23CC1:

- C-H: [CH]1CC2CCCCC3CCCCCC23CN1 + hydrogen atom ([H]) | 380.1
- C-H: [CH]1NCCC2CCCCC3CCCCCC132 + hydrogen atom ([H]) | 382.3
- C-H: C1CC[C]2CCCCC3CCNCC23CC1 + hydrogen atom ([H]) | 383.9
- C-H: C1CCC2CCCC[C]3CCNCC32CC1 + hydrogen atom ([H]) | 391.0
- C-H: [CH]1CCCC2CCCCCC23CNCCC13 + hydrogen atom ([H]) | 394.1
- N-H: C1CCC2CCCCC3CC[N]CC23CC1 + hydrogen atom ([H]) | 394.5
- C-H: [CH]1CCCCC23CNCCC2CCCCC13 + hydrogen atom ([H]) | 397.2
- C-H: [CH]1CCCCC2CCCCC3CCNCC123 + hydrogen atom ([H]) | 397.4
- C-H: [CH]1CCC2CCNCC23CCCCCC3C1 + hydrogen atom ([H]) | 397.8
- C-H: [CH]1CCCC23CNCCC2CCCCC3C1 + hydrogen atom ([H]) | 399.2
- C-H: [CH]1CCCC2CCCCC3CCNCC23C1 + hydrogen atom ([H]) | 399.3
- C-H: [CH]1CCC2CCCCC3CCNCC23CC1 + hydrogen atom ([H]) | 399.3
- C-H: [CH]1CCC2CCCCCC23CNCCC3C1 + hydrogen atom ([H]) | 399.5
- C-H: [CH]1CNCC23CCCCCC2CCCCC13 + hydrogen atom ([H]) | 404.3
- C-H: [CH]1CCCC2CCNCC23CCCCCC13 + hydrogen atom ([H]) | 405.2

C1CCC2CCCCNC2CC1:

- C-H: C1CC[C]2NCCCCC2CC1 + hydrogen atom ([H]) | 366.6
- C-H: [CH]1CCCC2CCCCCC2N1 + hydrogen atom ([H]) | 382.1
- C-H: C1CC[C]2CCCCNC2CC1 + hydrogen atom ([H]) | 382.8
- N-H: C1CCC2CCCC[N]C2CC1 + hydrogen atom ([H]) | 391.2
- C-H: [CH]1CCCC2CCCCNC2C1 + hydrogen atom ([H]) | 402.1
- C-H: [CH]1CCCCC2CCCCNC12 + hydrogen atom ([H]) | 403.7
- C-H: [CH]1CCCCC2NCCCCC12 + hydrogen atom ([H]) | 405.8
- C-H: [CH]1CCNC2CCCCCC2C1 + hydrogen atom ([H]) | 406.9
- C-H: [CH]1CCCC2NCCCCC2C1 + hydrogen atom ([H]) | 407.0
- C-H: [CH]1CCC2CCCCNC2CC1 + hydrogen atom ([H]) | 408.0
- C-H: [CH]1CCCNC2CCCCCC12 + hydrogen atom ([H]) | 409.5
- C-H: [CH]1CCC2CCCCCC2NC1 + hydrogen atom ([H]) | 412.0

C1CCC2CCCCSC2NC1:

- C-H: C1CCC2CCCCS[C]2NC1 + hydrogen atom ([H]) | 345.7
- C-H: [CH]1CCCC2CCCCNC2S1 + hydrogen atom ([H]) | 376.2
- C-H: C1CC[C]2CCCCSC2NC1 + hydrogen atom ([H]) | 378.8
- C-H: [CH]1CCCC2CCCCSC2N1 + hydrogen atom ([H]) | 389.7
- N-H: C1CCC2CCCCSC2[N]C1 + hydrogen atom ([H]) | 393.1
- C-H: [CH]1CCC2CCCCNC2SC1 + hydrogen atom ([H]) | 400.6
- C-H: [CH]1CCSC2NCCCCC2C1 + hydrogen atom ([H]) | 403.9
- C-H: [CH]1CCCSC2NCCCCC12 + hydrogen atom ([H]) | 406.8
- C-H: [CH]1CCCNC2SCCCCC12 + hydrogen atom ([H]) | 407.1
- C-H: [CH]1CCNC2SCCCCC2C1 + hydrogen atom ([H]) | 408.2
- C-H: [CH]1CCC2CCCCSC2NC1 + hydrogen atom ([H]) | 408.7